# Conformers, calculated (gas phase, atoms numbered as in the SMILES, hydrogens last, machine-learned potential, ±0.4 kJ/mol)

## O=S(=O)(Nc1cnon1)c1ccccc1

| conformer | shape | relative energy (kJ/mol) |
| --- | --- | --- |
| 1 | O1-S2-N4-C5 180°; S2-N4-C5-C6 51°; O1-S2-C10-C11 160° | 0.0 |
| 2 | O1-S2-N4-C5 -50°; S2-N4-C5-C6 49°; O1-S2-C10-C11 21° | 0.0 |
| 3 | O1-S2-N4-C5 -104°; S2-N4-C5-C6 -41°; O1-S2-C10-C11 170° | 13.4 |
| 4 | O1-S2-N4-C5 -179°; S2-N4-C5-C6 -179°; O1-S2-C10-C11 -157° | 15.3 |

## C=CO[C@@H](F)/C=C/COC

| conformer | shape | relative energy (kJ/mol) |
| --- | --- | --- |
| 1 | C1-C2-O3-C4 -11°; C2-O3-C4-F5 74°; O3-C4-C6-C7 126°; C6-C7-C8-O9 -124°; C7-C8-O9-C10 72° | 0.0 |
| 2 | C1-C2-O3-C4 -11°; C2-O3-C4-F5 74°; O3-C4-C6-C7 125°; C6-C7-C8-O9 123°; C7-C8-O9-C10 -71° | 0.0 |
| 3 | C1-C2-O3-C4 -12°; C2-O3-C4-F5 74°; O3-C4-C6-C7 128°; C6-C7-C8-O9 128°; C7-C8-O9-C10 179° | 0.9 |
| 4 | C1-C2-O3-C4 -177°; C2-O3-C4-F5 71°; O3-C4-C6-C7 126°; C6-C7-C8-O9 -126°; C7-C8-O9-C10 70° | 2.7 |
| 5 | C1-C2-O3-C4 -11°; C2-O3-C4-F5 73°; O3-C4-C6-C7 -127°; C6-C7-C8-O9 -127°; C7-C8-O9-C10 -176° | 4.2 |

## Fc1ccc(/C=N/CC2CC2)cc1

| conformer | shape | relative energy (kJ/mol) |
| --- | --- | --- |
| 1 | C4-C5-C6-N7 -180°; C6-N7-C8-C9 -116°; N7-C8-C9-C10 153° | 0.0 |
| 2 | C4-C5-C6-N7 2°; C6-N7-C8-C9 -116°; N7-C8-C9-C10 -80° | 1.4 |
| 3 | C4-C5-C6-N7 1°; C6-N7-C8-C9 -122°; N7-C8-C9-C10 35° | 1.6 |
| 4 | C4-C5-C6-N7 1°; C6-N7-C8-C9 127°; N7-C8-C9-C10 -33° | 1.6 |